# Computed effects of one substituent (isolated molecules, 298.15 K, ±0.02 eV)

## Addition of methanol to the carbonyl group with CO

| substituent | molecule | product | reaction enthalpy (eV) |
| --- | --- | --- | --- |
| mercapto | O=C(CF)CS | COC(O)(CF)CS | -0.587 |
| amino | NCC(=O)CF | COC(O)(CN)CF | -0.581 |
| bromo | O=C(CF)CBr | COC(O)(CF)CBr | -0.566 |
| methoxy | COCC(=O)CF | COCC(O)(CF)OC | -0.557 |
| trifluoromethyl | O=C(CF)CC(F)(F)F | COC(O)(CF)CC(F)(F)F | -0.514 |
| hydroxy | O=C(CO)CF | COC(O)(CO)CF | -0.502 |
| vinyl | C=CCC(=O)CF | C=CCC(O)(CF)OC | -0.494 |
| phenyl | O=C(CF)Cc1ccccc1 | COC(O)(CF)Cc1ccccc1 | -0.468 |
| H | CC(=O)CF | COC(C)(O)CF | -0.447 |
| methyl | CCC(=O)CF | CCC(O)(CF)OC | -0.425 |
| isopropyl | CC(C)CC(=O)CF | COC(O)(CF)CC(C)C | -0.341 |
| tert-butyl | CC(C)(C)CC(=O)CF | COC(O)(CF)CC(C)(C)C | -0.276 |

## Bond dissociation enthalpy

| substituent | molecule | product | bond dissociation enthalpy (eV) |
| --- | --- | --- | --- |
| fluoro | COC(=O)CNC(=O)OCF | COC(=O)CN[C]=O + [O]CF | 4.124 |
| chloro | COC(=O)CNC(=O)OCCl | COC(=O)CN[C]=O + [O]CCl | 4.195 |
| dimethylamino | COC(=O)CNC(=O)OCN(C)C | COC(=O)CN[C]=O + CN(C)C[O] | 4.278 |
| acetyl | COC(=O)CNC(=O)OCC(C)=O | COC(=O)CN[C]=O + CC(=O)C[O] | 4.299 |
| mercapto | COC(=O)CNC(=O)OCS | COC(=O)CN[C]=O + [O]CS | 4.310 |
| ethynyl | C#CCOC(=O)NCC(=O)OC | C#CC[O] + COC(=O)CN[C]=O | 4.312 |
| methyl | CCOC(=O)NCC(=O)OC | CC[O] + COC(=O)CN[C]=O | 4.322 |
| cyano | COC(=O)CNC(=O)OCC#N | COC(=O)CN[C]=O + N#CC[O] | 4.347 |
| amino | COC(=O)CNC(=O)OCN | COC(=O)CN[C]=O + NC[O] | 4.366 |
| carboxy | COC(=O)CNC(=O)OCC(=O)O | COC(=O)CN[C]=O + [O]CC(=O)O | 4.370 |
| methoxycarbonyl | COC(=O)CNC(=O)OCC(=O)OC | COC(=O)CN[C]=O + COC(=O)C[O] | 4.403 |
| methylsulfonyl | COC(=O)CNC(=O)OCS(C)(=O)=O | COC(=O)CN[C]=O + CS(=O)(=O)C[O] | 4.407 |

## Esterification with methanol with CO

| substituent | molecule | product | reaction enthalpy (eV) |
| --- | --- | --- | --- |
| 2-furyl | O=C(O)C(Nc1ccncc1)c1ccco1 | COC(=O)C(Nc1ccncc1)c1ccco1 + O | -0.244 |
| allyl | C=CCC(Nc1ccncc1)C(=O)O | C=CCC(Nc1ccncc1)C(=O)OC + O | -0.241 |
| methoxy | COC(Nc1ccncc1)C(=O)O | COC(=O)C(Nc1ccncc1)OC + O | -0.235 |
| methyl | CC(Nc1ccncc1)C(=O)O | COC(=O)C(C)Nc1ccncc1 + O | -0.231 |
| H | O=C(O)CNc1ccncc1 | COC(=O)CNc1ccncc1 + O | -0.229 |
| acetyl | CC(=O)C(Nc1ccncc1)C(=O)O | COC(=O)C(Nc1ccncc1)C(C)=O + O | -0.214 |